Boat cut from cubic boron nitride, B7H22N7, heated, 1.5 ps at each temperature, computed

| temperature (K) | bonds left from before heating | pieces | outcome |
| --- | --- | --- | --- |
| 300 | 100% | 1 | holds its shape |
| 700 | 100% | 1 | holds its shape |
| 1100 | 100% | 1 | holds its shape |
| 1600 | 97% | 1 | bends but holds |
| 2200 | 80% | 4 | breaks up |

Pieces at the end of 2200 K: B3H8N3, BH5N2, B2H5N and BH4N

* * *

Bridge cut from calcium oxide, Ca22O22, heated, 1.5 ps at each temperature

| temperature (K) | bonds left from before heating | pieces | outcome |
| --- | --- | --- | --- |
| 300 | 100% | 1 | bends but holds |
| 700 | 95% | 1 | bends but holds |
| 1100 | 85% | 1 | bends but holds |
| 1600 | 77% | 1 | rearranges |
| 2200 | 68% | 1 | loses its order |

* * *

House cut from potassium bromide, K21Br21, heated, 1.5 ps at each temperature

temperature (K)  bonds left from before heating  pieces  outcome
300              100%                            1       holds its shape
700              98%                             1       holds its shape
1100             83%                             1       rearranges
1600             58%                             1       loses its order
2200             38%                             2       loses its order and sheds a piece

Pieces at the end of 2200 K: K20Br20 and KBr

* * *

Ladder cut from calcium oxide, Ca17O17

Root-mean-square spreads of the atoms along three axes (Å): as cut 4.3 × 3.1 × 1.1, relaxed 3.5 × 2.3 × 1.2

Energy released: 26.1 eV, ±2%

* * *

Pretzel cut from table salt, Na25Cl25

Root-mean-square spreads of the atoms along three axes (Å): as cut 9.5 × 6.0 × 0.0, relaxed 5.9 × 4.2 × 1.6

Energy released: 23.8 eV, ±2%

* * *

Ring cut from zinc sulfide, Zn20S20

Root-mean-square spreads of the atoms along three axes (Å): as cut 4.6 × 4.2 × 1.3, relaxed 3.5 × 2.5 × 2.0

Energy released: 32.2 eV, ±2%